**Conformers (calculated, isolated molecules, atoms numbered as in the SMILES, hydrogens last, from a machine-learned potential, ±0.1 kcal/mol)**

**Nc1c[nH]c(/C=N/O)n1**

{"conformer": "1", "shape": "H10-N1-C2-C3 -163°; N4-C5-C6-N7 0°; C6-N7-O8-H15 -180°", "relative_energy_kcal_per_mol": 0.00}
{"conformer": "2", "shape": "H10-N1-C2-C3 39°; N4-C5-C6-N7 -180°; C6-N7-O8-H15 180°", "relative_energy_kcal_per_mol": 4.93}

15
Nc1c[nH]c(/C=N/O)n1 conformer 1, 0.00 kcal/mol
N -0.663 -2.732 1.433
C -0.162 -1.612 0.769
C 1.127 -1.350 0.370
N 1.081 -0.080 -0.164
C -0.193 0.356 -0.062
C -0.636 1.656 -0.517
N 0.212 2.447 -1.055
O -0.398 3.647 -1.425
N -0.976 -0.552 0.498
H -1.666 -2.775 1.353
H -0.247 -3.597 1.129
H 2.035 -1.920 0.427
H 1.837 0.448 -0.560
H -1.678 1.921 -0.386
H 0.327 4.142 -1.810

15
Nc1c[nH]c(/C=N/O)n1 conformer 2, 4.93 kcal/mol
N 2.279 1.951 -0.330
C 1.069 1.333 -0.025
C -0.069 1.886 0.516
N -0.981 0.854 0.533
C -0.374 -0.243 0.012
C -1.092 -1.495 -0.101
N -0.537 -2.539 -0.587
O -1.448 -3.600 -0.579
N 0.874 0.021 -0.333
H 2.562 2.640 0.347
H 3.004 1.265 -0.469
H -0.306 2.874 0.862
H -1.923 0.902 0.875
H -2.124 -1.532 0.240
H -0.934 -4.315 -0.961

**Nc1c[nH]c(F)c1/C=N/O**

{"conformer": "1", "shape": "H11-N1-C2-C3 -35°; C5-C7-C8-N9 176°; C8-N9-O10-H16 -178°; hydrogen bond N1-H···N9 2.22 Å", "relative_energy_kcal_per_mol": 0.00}
{"conformer": "2", "shape": "H11-N1-C2-C3 126°; C5-C7-C8-N9 -12°; C8-N9-O10-H16 -180°", "relative_energy_kcal_per_mol": 3.92}

16
Nc1c[nH]c(F)c1/C=N/O conformer 1, 0.00 kcal/mol
N -1.403 -1.112 0.921
C -1.036 -0.228 -0.091
C -1.828 0.305 -1.073
N -1.012 1.067 -1.909
C 0.247 0.997 -1.450
F 1.215 1.654 -2.073
C 0.314 0.216 -0.322
C 1.505 -0.036 0.449
N 1.456 -0.723 1.529
O 2.738 -0.813 2.099
H -2.335 -0.968 1.270
H -0.720 -1.146 1.663
H -2.878 0.201 -1.269
H -1.300 1.577 -2.722
H 2.452 0.373 0.107
H 2.585 -1.364 2.870

16
Nc1c[nH]c(F)c1/C=N/O conformer 2, 3.92 kcal/mol
N -0.676 0.388 2.125
C -0.676 -0.373 0.941
C -1.396 -1.503 0.665
N -1.142 -1.843 -0.659
C -0.272 -0.952 -1.173
F 0.113 -1.080 -2.428
C 0.056 -0.002 -0.238
C 0.896 1.169 -0.369
N 1.645 1.348 -1.390
O 2.323 2.573 -1.273
H 0.254 0.507 2.501
H -1.260 -0.025 2.836
H -2.062 -2.086 1.273
H -1.511 -2.631 -1.155
H 0.868 1.912 0.425
H 2.839 2.598 -2.081

**Nc1c[nH]cc1/C=N/O**

{"conformer": "1", "shape": "H10-N1-C2-C3 -37°; C5-C6-C7-N8 177°; C7-N8-O9-H16 -179°; hydrogen bond N1-H···N8 2.21 Å", "relative_energy_kcal_per_mol": 0.00}
{"conformer": "2", "shape": "H10-N1-C2-C3 -126°; C5-C6-C7-N8 11°; C7-N8-O9-H16 -180°", "relative_energy_kcal_per_mol": 3.28}

16
Nc1c[nH]cc1/C=N/O conformer 1, 0.00 kcal/mol
N -0.711 1.390 1.253
C 0.229 0.973 0.310
C 1.306 1.676 -0.172
N 1.910 0.906 -1.147
C 1.241 -0.261 -1.297
C 0.184 -0.267 -0.404
C -0.742 -1.360 -0.238
N -1.665 -1.326 0.650
O -2.412 -2.517 0.614
H -0.323 1.956 1.990
H -1.249 0.618 1.616
H 1.679 2.651 0.083
H 2.721 1.176 -1.669
H 1.550 -1.009 -2.005
H -0.644 -2.236 -0.876
H -3.073 -2.369 1.293

16
Nc1c[nH]cc1/C=N/O conformer 2, 3.28 kcal/mol
N 0.949 -0.738 1.919
C 0.698 0.256 0.951
C 1.133 1.558 0.944
N 0.573 2.174 -0.153
C -0.193 1.293 -0.846
C -0.149 0.080 -0.185
C -0.844 -1.144 -0.524
N -1.442 -1.278 -1.647
O -2.066 -2.537 -1.712
H 1.340 -1.575 1.511
H 1.575 -0.411 2.638
H 1.779 2.089 1.620
H 0.704 3.136 -0.400
H -0.725 1.573 -1.736
H -0.865 -1.953 0.203
H -2.467 -2.522 -2.583

**Nc1c[nH]cc1/C=N\O**

{"conformer": "1", "shape": "H10-N1-C2-C3 -5°; C5-C6-C7-N8 6°; C7-N8-O9-H16 180°", "relative_energy_kcal_per_mol": 0.00}
{"conformer": "2", "shape": "H10-N1-C2-C3 22°; C5-C6-C7-N8 -149°; C7-N8-O9-H16 178°; hydrogen bond N1-H···O9 1.98 Å", "relative_energy_kcal_per_mol": 1.21}
{"conformer": "3", "shape": "H10-N1-C2-C3 -101°; C5-C6-C7-N8 -153°; C7-N8-O9-H16 -16°", "relative_energy_kcal_per_mol": 4.02}
{"conformer": "4", "shape": "H10-N1-C2-C3 9°; C5-C6-C7-N8 -38°; C7-N8-O9-H16 -13°", "relative_energy_kcal_per_mol": 5.55}

16
Nc1c[nH]cc1/C=N\O conformer 1, 0.00 kcal/mol
N 0.529 2.118 -0.938
C -0.261 1.134 -0.312
C -1.549 1.251 0.138
N -1.878 0.061 0.755
C -0.841 -0.808 0.691
C 0.206 -0.174 0.039
C 1.550 -0.629 -0.232
N 2.095 -1.774 -0.038
O 1.181 -2.689 0.516
H 0.009 2.965 -1.106
H 0.909 1.797 -1.817
H -2.247 2.066 0.078
H -2.765 -0.139 1.175
H -0.897 -1.794 1.107
H 2.241 0.094 -0.649
H 1.718 -3.479 0.594

16
Nc1c[nH]cc1/C=N\O conformer 2, 1.21 kcal/mol
N 1.332 1.266 -0.634
C 0.104 0.601 -0.629
C -0.979 0.885 -1.428
N -1.919 -0.107 -1.241
C -1.462 -1.008 -0.343
C -0.207 -0.605 0.084
C 0.549 -1.397 1.042
N 1.396 -1.066 1.944
O 1.594 0.329 2.009
H 1.264 2.197 -1.013
H 1.751 1.278 0.284
H -1.135 1.681 -2.133
H -2.817 -0.136 -1.682
H -2.050 -1.857 -0.041
H 0.363 -2.465 1.044
H 2.214 0.403 2.737

16
Nc1c[nH]cc1/C=N\O conformer 3, 4.02 kcal/mol
N 0.491 -1.658 0.780
C 0.493 -0.571 -0.134
C 1.388 -0.333 -1.147
N 1.022 0.839 -1.756
C -0.094 1.338 -1.162
C -0.454 0.501 -0.123
C -1.613 0.792 0.724
N -1.900 0.490 1.938
O -1.010 -0.278 2.657
H -0.187 -2.365 0.526
H 1.398 -2.093 0.848
H 2.236 -0.904 -1.478
H 1.508 1.267 -2.521
H -0.548 2.256 -1.493
H -2.367 1.430 0.277
H -0.361 -0.711 2.063

16
Nc1c[nH]cc1/C=N\O conformer 4, 5.55 kcal/mol
N -0.691 -0.663 -2.077
C -0.774 -0.230 -0.745
C -1.887 0.159 -0.043
N -1.493 0.408 1.253
C -0.158 0.204 1.385
C 0.336 -0.205 0.155
C 1.680 -0.644 -0.205
N 2.810 -0.194 0.207
O 2.746 0.865 1.104
H -1.555 -0.532 -2.580
H 0.058 -0.214 -2.583
H -2.908 0.283 -0.353
H -2.101 0.703 1.992
H 0.332 0.297 2.338
H 1.769 -1.442 -0.933
H 1.837 1.206 1.086